Computed positions (bohr), a relaxed molecule. Atoms in the order of the SMILES, hydrogens last

## O=C(O)/C=C\CB(O)O

Positions:
O1 -0.586 -2.855 -2.201
C2 0.916 -3.494 -0.586
O3 1.916 -5.828 -0.569
C4 1.879 -1.942 1.496
C5 0.747 0.169 2.333
C6 -1.638 1.357 1.410
B7 -1.098 3.212 -0.898
O8 -1.099 5.749 -0.459
O9 -0.630 2.330 -3.253
H10 1.207 -6.700 -2.005
H11 3.572 -2.628 2.404
H12 1.685 1.133 3.877
H13 -2.952 -0.093 0.765
H14 -2.502 2.414 2.949
H15 -0.739 6.675 -1.977
H16 -0.677 0.501 -3.283

Double bonds: O1=C2, C4=C5

Angles: O1–C2–O3 121°, O1–C2–C4 127°, O3–C2–C4 112°, C2–C4–C5 124°, C4–C5–C6 128°, C5–C6–B7 111°, C6–B7–O8 118°, C6–B7–O9 122°, O8–B7–O9 120°

C4=C5 Z: C2 and C6 on the same side